**Conformers (computed, gas phase, atoms numbered as in the SMILES, hydrogens last, ±0.1 kcal/mol)**

C=C[C@@H](O/C=C/O)[Si](C)(C)C:

| conformer | shape | relative energy (kcal/mol) |
| --- | --- | --- |
| 1 | C1-C2-C3-O4 -12°; C2-C3-O4-C5 -79°; C3-O4-C5-C6 8°; C5-C6-O7-H18 1°; C2-C3-Si8-C9 -65° | 0.00 |
| 2 | C1-C2-C3-O4 149°; C2-C3-O4-C5 -71°; C3-O4-C5-C6 -2°; C5-C6-O7-H18 -142°; C2-C3-Si8-C9 -57° | 0.38 |
| 3 | C1-C2-C3-O4 139°; C2-C3-O4-C5 -62°; C3-O4-C5-C6 138°; C5-C6-O7-H18 1°; C2-C3-Si8-C9 65° | 0.41 |
| 4 | C1-C2-C3-O4 -13°; C2-C3-O4-C5 -73°; C3-O4-C5-C6 171°; C5-C6-O7-H18 146°; C2-C3-Si8-C9 175° | 0.80 |
| 5 | C1-C2-C3-O4 -8°; C2-C3-O4-C5 -144°; C3-O4-C5-C6 -5°; C5-C6-O7-H18 -3°; C2-C3-Si8-C9 178° | 2.09 |

C=C[C@@H](O/C=C\O)[Si](C)(C)C:

| conformer | shape | relative energy (kcal/mol) |
| --- | --- | --- |
| 1 | C1-C2-C3-O4 136°; C2-C3-O4-C5 -68°; C3-O4-C5-C6 -143°; C5-C6-O7-H18 1°; C2-C3-Si8-C9 -54° | 0.00 |
| 2 | C1-C2-C3-O4 139°; C2-C3-O4-C5 -64°; C3-O4-C5-C6 143°; C5-C6-O7-H18 0°; C2-C3-Si8-C9 62° | 0.20 |
| 3 | C1-C2-C3-O4 -8°; C2-C3-O4-C5 -127°; C3-O4-C5-C6 -141°; C5-C6-O7-H18 -3°; C2-C3-Si8-C9 178° | 0.75 |
| 4 | C1-C2-C3-O4 -9°; C2-C3-O4-C5 -155°; C3-O4-C5-C6 -146°; C5-C6-O7-H18 -2°; C2-C3-Si8-C9 48° | 0.92 |
| 5 | C1-C2-C3-O4 -1°; C2-C3-O4-C5 79°; C3-O4-C5-C6 142°; C5-C6-O7-H18 1°; C2-C3-Si8-C9 -175° | 1.49 |

C=C[C@@H](O/C=C/O)c1ccc(OC)cc1:

| conformer | shape | relative energy (kcal/mol) |
| --- | --- | --- |
| 1 | C1-C2-C3-O4 -3°; C2-C3-O4-C5 -174°; C3-O4-C5-C6 126°; C5-C6-O7-H22 0°; C2-C3-C8-C9 115° | 0.00 |
| 2 | C1-C2-C3-O4 -2°; C2-C3-O4-C5 -174°; C3-O4-C5-C6 127°; C5-C6-O7-H22 0°; C2-C3-C8-C9 116° | 0.12 |
| 3 | C1-C2-C3-O4 -131°; C2-C3-O4-C5 -164°; C3-O4-C5-C6 -4°; C5-C6-O7-H22 0°; C2-C3-C8-C9 97° | 0.24 |
| 4 | C1-C2-C3-O4 122°; C2-C3-O4-C5 -67°; C3-O4-C5-C6 -129°; C5-C6-O7-H22 0°; C2-C3-C8-C9 84° | 0.71 |
| 5 | C1-C2-C3-O4 123°; C2-C3-O4-C5 -171°; C3-O4-C5-C6 -132°; C5-C6-O7-H22 0°; C2-C3-C8-C9 -75° | 0.89 |